# Conformers, calculated (gas phase, atoms numbered as in the SMILES, hydrogens last, ±0.1 kcal/mol)

## COC(=O)[C@@H]1CC[C@@]23CCC[C@H]2CNC[C@@H]3O1

conformer,shape,energy above the lowest (kcal/mol)
1,C1-O2-C3-O4 -1°; O2-C3-C5-C6 94°,0.00
2,C1-O2-C3-O4 1°; O2-C3-C5-C6 169°,0.24
3,C1-O2-C3-O4 -1°; O2-C3-C5-C6 -70°,0.57
4,C1-O2-C3-O4 0°; O2-C3-C5-C6 151°,0.72

## COC(=O)[C@@H]1CC[C@@]23CCC[C@H]2O[C@@H](N)[C@@H]3SC1

conformer,shape,energy above the lowest (kcal/mol)
1,C1-O2-C3-O4 -1°; O2-C3-C5-C6 -79°; O13-C14-N15-H35 56°,0.00
2,C1-O2-C3-O4 0°; O2-C3-C5-C6 -116°; O13-C14-N15-H35 -65°,0.25
3,C1-O2-C3-O4 0°; O2-C3-C5-C6 74°; O13-C14-N15-H35 -65°,0.64
4,C1-O2-C3-O4 1°; O2-C3-C5-C6 -148°; O13-C14-N15-H35 -81°,3.08